Calculated bond dissociation enthalpy by substituent (gas phase, 298.15 K, machine-learned potential, ±0.5 kcal/mol)

| substituent | molecule | product | bond dissociation enthalpy (kcal/mol) |
| --- | --- | --- | --- |
| propynyl | CC#CCC(=N)CCl | [CH2]C#CC + N=[C]CCl | 79.7 |
| cyclopropyl | N=C(CCl)CC1CC1 | N=[C]CCl + [CH2]C1CC1 | 88.8 |
| carbamoyl | N=C(CCl)CC(N)=O | N=[C]CCl + [CH2]C(N)=O | 89.6 |
| ethyl | CCCC(=N)CCl | [CH2]CC + N=[C]CCl | 91.0 |
| allyl | C=CCCC(=N)CCl | [CH2]CC=C + N=[C]CCl | 91.2 |
| H | CC(=N)CCl | [CH3] + N=[C]CCl | 92.3 |
| aminomethyl | N=C(CCl)CCN | N=[C]CCl + [CH2]CN | 92.4 |

| substituent | molecule | product | bond dissociation enthalpy (kcal/mol) |
| --- | --- | --- | --- |
| vinyl | C=CCC(C)CC=O | [CH2]C=C + C[CH]CC=O | 73.5 |
| phenyl | CC(CC=O)Cc1ccccc1 | C[CH]CC=O + [CH2]c1ccccc1 | 76.6 |
| ethynyl | C#CCC(C)CC=O | C#C[CH2] + C[CH]CC=O | 78.2 |
| dimethylamino | CC(CC=O)CN(C)C | C[CH]CC=O + [CH2]N(C)C | 80.6 |
| formyl | CC(CC=O)CC=O | C[CH]CC=O + [CH2]C=O | 81.3 |
| amino | CC(CN)CC=O | C[CH]CC=O + [CH2]N | 81.7 |
| mercapto | CC(CS)CC=O | C[CH]CC=O + [CH2]S | 82.6 |
| acetyl | CC(=O)CC(C)CC=O | [CH2]C(C)=O + C[CH]CC=O | 82.8 |
| cyano | CC(CC#N)CC=O | C[CH]CC=O + [CH2]C#N | 83.3 |
| cyclopropyl | CC(CC=O)CC1CC1 | C[CH]CC=O + [CH2]C1CC1 | 85.1 |
| methoxy | COCC(C)CC=O | [CH2]OC + C[CH]CC=O | 85.9 |
| ethyl | CCCC(C)CC=O | [CH2]CC + C[CH]CC=O | 87.2 |
| benzyl | CC(CC=O)CCc1ccccc1 | C[CH]CC=O + [CH2]Cc1ccccc1 | 88.0 |
| chloro | CC(CCl)CC=O | C[CH]CC=O + [CH2]Cl | 88.1 |
| aminomethyl | CC(CC=O)CCN | C[CH]CC=O + [CH2]CN | 88.3 |
| bromo | CC(CBr)CC=O | C[CH]CC=O + [CH2]Br | 89.4 |
| hydroxymethyl | CC(CC=O)CCO | C[CH]CC=O + [CH2]CO | 89.8 |
| nitro | CC(CC=O)C[N+](=O)[O-] | C[CH]CC=O + [CH2][N+](=O)[O-] | 89.9 |
| fluoro | CC(CF)CC=O | C[CH]CC=O + [CH2]F | 91.0 |
| methylsulfonyl | CC(CC=O)CS(C)(=O)=O | C[CH]CC=O + [CH2]S(C)(=O)=O | 92.2 |

| substituent | molecule | product | bond dissociation enthalpy (kcal/mol) |
| --- | --- | --- | --- |
| bromo | COCC(CBr)OC(C)=O | COC[C](CBr)OC(C)=O + [H] | 96.5 |
| trimethylsilyl | COCC(C[Si](C)(C)C)OC(C)=O | COC[C](C[Si](C)(C)C)OC(C)=O + [H] | 98.3 |
| phenoxy | COCC(COc1ccccc1)OC(C)=O | COC[C](COc1ccccc1)OC(C)=O + [H] | 99.6 |
| H | COCC(C)OC(C)=O | COC[C](C)OC(C)=O + [H] | 99.6 |
| 4-chlorophenyl | COCC(Cc1ccc(Cl)cc1)OC(C)=O | COC[C](Cc1ccc(Cl)cc1)OC(C)=O + [H] | 99.8 |
| methyl | CCC(COC)OC(C)=O | CC[C](COC)OC(C)=O + [H] | 99.9 |
| 4-pyridyl | COCC(Cc1ccncc1)OC(C)=O | COC[C](Cc1ccncc1)OC(C)=O + [H] | 100.0 |
| trifluoromethoxy | COCC(COC(F)(F)F)OC(C)=O | COC[C](COC(F)(F)F)OC(C)=O + [H] | 100.9 |